## Proton affinities of CC(C)CCC(C)C#N, calculated (gas phase, 298.15 K, ±2 kJ/mol)

ion formed,atom,proton affinity (kJ/mol)
CC(C)CCC(C)C#[NH+],N,813.2